# Enthalpies of homolysis of NNC1CNC(N)N1 (calculated, isolated molecules, 298.15 K, machine-learned potential, ±1.9 kJ/mol)

bond: radicals formed | enthalpy of homolysis (kJ/mol)
C-N: [NH]N + NC1N[CH]CN1 | 278
N-N: amino radical ([NH2]) + [NH]C1CNC(N)N1 | 282
N-H: N[N]C1CNC(N)N1 + hydrogen atom ([H]) | 335
N-H: [NH]NC1CNC(N)N1 + hydrogen atom ([H]) | 352
C-N: NNC1CN[CH]N1 + amino radical ([NH2]) | 362
C-H: NNC1CN[C](N)N1 + hydrogen atom ([H]) | 386
C-H: NNC1[CH]NC(N)N1 + hydrogen atom ([H]) | 387
C-H: NN[C]1CNC(N)N1 + hydrogen atom ([H]) | 396
N-H: NNC1C[N]C(N)N1 + hydrogen atom ([H]) | 399
N-H: NNC1CNC(N)[N]1 + hydrogen atom ([H]) | 407
N-H: [NH]C1NCC(NN)N1 + hydrogen atom ([H]) | 440